Calculated reaction thermochemistry (gas phase, 298.15 K, ±0.6 to 1.3 kcal/mol)

{"reaction": "C=Cc1nnncc1C(C)(C)CCCc1cc2ncnnc2nn1 + ClCl -> C=Cc1nnncc1C(C)(C)CCCc1nnc2nncnc2c1Cl + Cl", "reaction_enthalpy_kcal_per_mol": -23.7, "delta_g_kcal_per_mol": -23.3}
{"reaction": "C=Cc1nnncc1C(C)(C)CCCc1cc2ncnnc2nn1 + O[N+](=O)[O-] -> C=Cc1nnncc1C(C)(C)CCCc1cc2nc([N+](=O)[O-])nnc2nn1 + O", "reaction_enthalpy_kcal_per_mol": -15.2, "delta_g_kcal_per_mol": -14.2}
{"reaction": "C=Cc1nnncc1C(C)(C)CCCc1cc2ncnnc2nn1 + C -> C=Cc1nnncc1C(C)(C)C + CCCc1cc2ncnnc2nn1", "reaction_enthalpy_kcal_per_mol": 5.8, "delta_g_kcal_per_mol": 0.7}
{"reaction": "C=Cc1nnncc1C(C)(C)CCCc1cc2ncnnc2nn1 + Cl -> CC(Cl)c1nnncc1C(C)(C)CCCc1cc2ncnnc2nn1", "reaction_enthalpy_kcal_per_mol": -11.2, "delta_g_kcal_per_mol": -0.8}
{"reaction": "Cc1cc(C2CC2)[nH]n1 + O[N+](=O)[O-] -> Cc1n[nH]c(C2CC2)c1[N+](=O)[O-] + O", "reaction_enthalpy_kcal_per_mol": -30.4, "delta_g_kcal_per_mol": -28.4}
{"reaction": "Cc1cc(C2CC2)[nH]n1 + ClCl -> Cc1cc(C2(Cl)CC2)[nH]n1 + Cl", "reaction_enthalpy_kcal_per_mol": -28.8, "delta_g_kcal_per_mol": -27.9}
{"reaction": "CN(C)COC(=O)c1cccc(Br)c1 + O[N+](=O)[O-] -> CN(C)COC(=O)c1ccc([N+](=O)[O-])c(Br)c1 + O", "reaction_enthalpy_kcal_per_mol": -22.6, "delta_g_kcal_per_mol": -21.1}
{"reaction": "CN(C)COC(=O)c1cccc(Br)c1 + ClCl -> CN(C)C(Cl)OC(=O)c1cccc(Br)c1 + Cl", "reaction_enthalpy_kcal_per_mol": -31.2, "delta_g_kcal_per_mol": -30.6}
{"reaction": "CN(C)COC(=O)c1cccc(Br)c1 + O -> CN(C)CO + O=C(O)c1cccc(Br)c1", "reaction_enthalpy_kcal_per_mol": 5.0, "delta_g_kcal_per_mol": 3.0}
{"reaction": "CN(C)COC(=O)c1cccc(Br)c1 + O[N+](=O)[O-] -> CN(C)COC(=O)c1cc(Br)cc([N+](=O)[O-])c1 + O", "reaction_enthalpy_kcal_per_mol": -28.0, "delta_g_kcal_per_mol": -26.5}
{"reaction": "COC(O)(Cc1ccncc1)OC(C)=O + O -> CC(=O)O + COC(O)(O)Cc1ccncc1", "reaction_enthalpy_kcal_per_mol": -0.7, "delta_g_kcal_per_mol": -3.4}
{"reaction": "COC(O)(Cc1ccncc1)OC(C)=O + ClCl -> COC(O)(Cc1ccnc(Cl)c1)OC(C)=O + Cl", "reaction_enthalpy_kcal_per_mol": -33.0, "delta_g_kcal_per_mol": -32.2}
{"reaction": "COC(O)(Cc1ccncc1)OC(C)=O + C -> CCc1ccncc1 + COC(O)OC(C)=O", "reaction_enthalpy_kcal_per_mol": 7.8, "delta_g_kcal_per_mol": 4.4}
{"reaction": "COC(O)(Cc1ccncc1)OC(C)=O + O[N+](=O)[O-] -> COC(O)(Cc1ccncc1[N+](=O)[O-])OC(C)=O + O", "reaction_enthalpy_kcal_per_mol": -28.2, "delta_g_kcal_per_mol": -26.4}